# Calculated conformers of O[C@@H](c1ccco1)[C@@H]1CCC[C@@H]2NCCc3cncnc3[C@H]12 (gas phase, atoms numbered as in the SMILES, hydrogens last, machine-learned potential, ±0.4 kJ/mol)

conformer: shape, ΔE (kJ/mol)
1: H23-O1-C2-C3 -67°; O1-C2-C3-C4 -114°; O1-C2-C8-C9 -176°; C2 on C8 axial; N13 on C12 axial; C21 on C22 equatorial, 0.00
2: H23-O1-C2-C3 -98°; O1-C2-C3-C4 8°; O1-C2-C8-C9 50°; hydrogen bond O1-H···N20 1.86 Å, 3.79
3: H23-O1-C2-C3 -83°; O1-C2-C3-C4 38°; O1-C2-C8-C9 -174°; C2 on C8 axial; N13 on C12 axial; C21 on C22 equatorial, 7.07
4: H23-O1-C2-C3 -63°; O1-C2-C3-C4 -112°; O1-C2-C8-C9 -174°; C2 on C8 axial; N13 on C12 axial; C21 on C22 equatorial, 7.82
5: H23-O1-C2-C3 69°; O1-C2-C3-C4 -12°; O1-C2-C8-C9 67°; C2 on C8 axial; N13 on C12 axial; C21 on C22 equatorial; hydrogen bond N13-H···O1 2.08 Å, 8.73